**Enthalpies of isomers (computed, gas phase, 298.15 K)**

C5H5FO3 (±1.7 kJ/mol)

isomer: ΔH relative to the lowest isomer listed (kJ/mol)
O=C[C@H]1C[C@H](F)OC1=O: 0
O=CC(=O)CCC(=O)F: 23
O=C(O)CC(=O)/C=C/F: 35
O=C[C@H]1C[C@@H](F)C(=O)O1: 51
O=C[C@H](F)/C=C/C(=O)O: 58
O=C[C@H](O)/C=C/C(=O)F: 68
COC(=O)C(=C=O)CF: 79
O=CCC(=O)C(=O)CF: 110
O=CC(=O)/C=C/[C@H](O)F: 124
C#CCOC(=O)OCF: 180
C#CCOC(=O)[C@H](O)F: 184
C#C[C@H](O)C(=O)OCF: 199

C6H3F3OS (±2 kJ/mol)

O=Cc1cscc1C(F)(F)F: 0
O=Cc1ccc(C(F)(F)F)s1: 2

C13H13NO (±1 kJ/mol)

C=CO[C@H](/C=C/CC#N)c1ccccc1: 0
C=CO[C@H](/C=C\CC#N)c1ccccc1: 9

C10H16O2 (±0.9 kJ/mol)

C=C[C@H](CC(C)=O)C[C@H](O)C=C: 0
C=C[C@H](CC(C)=O)C[C@@H](O)C=C: 6

C14H21N3O3 (±1.3 kJ/mol)

COC(=O)[C@H]1CCC[C@@H](/N=C/[C@H]2CNCC[C@H]2C#N)O1: 0
COC(=O)[C@H]1CCC[C@@H](/N=C\[C@H]2CNCC[C@@H]2C#N)O1: 9
COC(=O)[C@H]1CCC[C@H](/N=C\[C@@H]2CNCC[C@H]2C#N)O1: 15
COC(=O)[C@H]1CCC[C@@H](/N=C\[C@H]2CNCC[C@H]2C#N)O1: 31

C4H6F2O3 (±1.7 kJ/mol)

O=C(O)[C@H](O)CC(F)F: 0
O=C(O)[C@H](CO)C(F)F: 15
O=C(CC(F)F)OCO: 26
COC(=O)OCC(F)F: 46
O=C(CO)OCC(F)F: 60
O=C(CC(F)F)C(O)O: 65
O=C(OCF)OCCF: 67
O=C(CO)[C@H](O)C(F)F: 94
O=C[C@H](O)[C@@H](O)C(F)F: 102
COOC(=O)CC(F)F: 299

C4HBrN2S (±1.5 kJ/mol)

N#Cc1csc(Br)n1: 0
N#Cc1nc(Br)cs1: 7

C9H14FN (±0.9 kJ/mol)

C=CC/C=C\N[C@H](C=C)CF: 0
C=CC/C=C/N[C@H](C=C)CF: 5